## Calculated conformers of O=C(/C=C(/O)[C@H]1CO1)CCl (gas phase, atoms numbered as in the SMILES, hydrogens last, ±0.004 eV)

conformer	shape	relative energy (eV)
1	O1-C2-C3-C4 -8°; C3-C4-O5-H12 173°; C3-C4-C6-C7 120°; O1-C2-C9-Cl10 138°; hydrogen bond O5-H···O8 1.92 Å	0.000
2	O1-C2-C3-C4 -6°; C3-C4-O5-H12 174°; C3-C4-C6-C7 120°; O1-C2-C9-Cl10 -135°; hydrogen bond O5-H···O8 1.92 Å	0.001
3	O1-C2-C3-C4 -6°; C3-C4-O5-H12 175°; C3-C4-C6-C7 118°; O1-C2-C9-Cl10 -160°; hydrogen bond O5-H···O8 1.92 Å	0.006
4	O1-C2-C3-C4 -177°; C3-C4-O5-H12 173°; C3-C4-C6-C7 119°; O1-C2-C9-Cl10 -100°; hydrogen bond O5-H···O8 1.92 Å	0.214
5	O1-C2-C3-C4 -8°; C3-C4-O5-H12 0°; C3-C4-C6-C7 144°; O1-C2-C9-Cl10 -144°	0.224